**Vibrations, calculated (isolated molecules, harmonic)**

COC[C@H]1CC[C@@H](B(O)O)C1=O, C7H13BO4

Harmonic vibrations (cm^-1): 24, 55, 86, 109, 140, 169, 178, 225, 247, 301, 335, 356, 382, 490, 524, 560, 573, 611, 646, 682, 773, 807, 835, 884, 908, 957, 965, 1009, 1032, 1040, 1085, 1097, 1128, 1142, 1167, 1171, 1187, 1202, 1224, 1238, 1254, 1288, 1321, 1334, 1347, 1361, 1394, 1415, 1445, 1480, 1493, 1500, 1510, 1510, 1526, 1764, 2982, 2985, 3000, 3030, 3048, 3059, 3075, 3082, 3104, 3133, 3145, 3687, 3849
Zero-point energy: 131.0 kcal/mol
Entropy at 298.15 K (vibrations below 60 cm^-1 counted as 60): 459.3 J/(mol K)
Rotational constants (GHz): 1.230, 0.670, 0.637

COC[C@H]1CC[C@H](Br)C1=O, C7H11BrO2

Harmonic vibrations (cm^-1): 45, 62, 113, 116, 144, 190, 225, 291, 302, 344, 439, 512, 579, 613, 663, 760, 796, 845, 897, 938, 980, 995, 1037, 1084, 1109, 1147, 1168, 1181, 1190, 1194, 1218, 1244, 1249, 1285, 1318, 1329, 1353, 1358, 1414, 1480, 1481, 1499, 1500, 1510, 1525, 1804, 2990, 3002, 3037, 3060, 3062, 3070, 3080, 3121, 3132, 3143, 3165
Zero-point energy: 109.2 kcal/mol
Entropy at 298.15 K (vibrations below 60 cm^-1 counted as 60): 432.9 J/(mol K)
Rotational constants (GHz): 2.343, 0.484, 0.452

COC[C@H]1CC[C@@H](Br)C1=O, C7H11BrO2

Harmonic vibrations (cm^-1): 27, 81, 95, 125, 150, 168, 231, 284, 311, 337, 406, 504, 567, 586, 646, 696, 854, 857, 913, 947, 969, 1010, 1033, 1079, 1131, 1157, 1174, 1179, 1191, 1198, 1223, 1237, 1268, 1276, 1300, 1330, 1343, 1368, 1423, 1482, 1486, 1500, 1504, 1514, 1530, 1801, 2978, 2999, 3026, 3034, 3039, 3056, 3067, 3127, 3137, 3143, 3157
Zero-point energy: 109.0 kcal/mol
Entropy at 298.15 K (vibrations below 60 cm^-1 counted as 60): 434.5 J/(mol K)
Rotational constants (GHz): 1.604, 0.486, 0.478

COC[C@H]1CC[C@H]([C@@H]2CO2)C1=O, C9H14O3

Harmonic vibrations (cm^-1): 28, 59, 79, 110, 114, 166, 203, 228, 250, 284, 337, 362, 423, 530, 545, 588, 611, 717, 763, 800, 879, 887, 911, 950, 961, 978, 993, 1013, 1060, 1092, 1110, 1151, 1165, 1171, 1172, 1179, 1189, 1192, 1204, 1238, 1263, 1284, 1290, 1312, 1322, 1333, 1369, 1385, 1417, 1439, 1480, 1500, 1503, 1509, 1514, 1524, 1536, 1802, 2988, 2998, 3020, 3032, 3034, 3053, 3055, 3065, 3110, 3114, 3122, 3140, 3152, 3208
Zero-point energy: 139.5 kcal/mol
Entropy at 298.15 K (vibrations below 60 cm^-1 counted as 60): 456.1 J/(mol K)
Rotational constants (GHz): 2.204, 0.510, 0.467

COC[C@H]1CC[C@@H](CC#N)C1=O, C9H13NO2

Harmonic vibrations (cm^-1): 26, 61, 72, 107, 122, 152, 184, 226, 235, 291, 330, 350, 373, 431, 521, 547, 596, 609, 706, 801, 841, 880, 914, 927, 958, 972, 1013, 1037, 1066, 1119, 1134, 1150, 1168, 1173, 1187, 1208, 1236, 1243, 1262, 1290, 1317, 1322, 1343, 1351, 1357, 1385, 1415, 1477, 1480, 1494, 1500, 1508, 1510, 1526, 1798, 2298, 2989, 3003, 3018, 3035, 3053, 3062, 3064, 3071, 3076, 3112, 3117, 3130, 3144
Zero-point energy: 132.2 kcal/mol
Entropy at 298.15 K (vibrations below 60 cm^-1 counted as 60): 461.9 J/(mol K)
Rotational constants (GHz): 1.464, 0.564, 0.545

COC[C@H]1CC[C@H](CCl)C1=O, C8H13ClO2

Harmonic vibrations (cm^-1): 27, 54, 86, 101, 111, 192, 217, 230, 249, 286, 340, 402, 496, 536, 570, 608, 689, 727, 752, 871, 880, 925, 956, 974, 997, 1004, 1067, 1086, 1125, 1160, 1170, 1182, 1187, 1199, 1226, 1240, 1268, 1299, 1311, 1326, 1328, 1334, 1367, 1386, 1417, 1479, 1480, 1500, 1502, 1509, 1514, 1524, 1805, 2988, 3000, 3010, 3032, 3034, 3059, 3060, 3066, 3095, 3112, 3123, 3144, 3159
Zero-point energy: 127.5 kcal/mol
Entropy at 298.15 K (vibrations below 60 cm^-1 counted as 60): 451.0 J/(mol K)
Rotational constants (GHz): 2.085, 0.500, 0.461